# Heats of reaction (computed, gas phase, 298.15 K, ±0.017 to 0.04 eV)

reaction                                                                                                           type                                                ΔH (eV)  ΔG (eV)
CC(OS(C)(=O)=O)c1ccc(Cl)cc1 + ClCl (chlorine) ⇌ CC(OS(C)(=O)=O)c1ccc(Cl)c(Cl)c1 + Cl (hydrogen chloride)           chlorination of the aromatic ring                   -1.106   -1.081
CC(OS(C)(=O)=O)c1ccc(Cl)cc1 + O[N+](=O)[O-] (nitric acid) ⇌ CC(OS(C)(=O)=O)c1ccc(Cl)c([N+](=O)[O-])c1 + O (water)  nitration of the aromatic ring with nitric acid     -0.937   -0.876
CC(OS(C)(=O)=O)c1ccc(Cl)cc1 + N (ammonia) ⇌ CC(N)c1ccc(Cl)cc1 + CS(=O)(=O)O                                        exchange of methylsulfonyloxy for amino             0.111    0.008
CC(OS(C)(=O)=O)c1ccc(Cl)cc1 + O (water) ⇌ CC(O)c1ccc(Cl)cc1 + CS(=O)(=O)O                                          hydrolysis of the sulfonate or sulfate              0.214    0.104
CN(C=CC(F)(F)F)CC(C)(C)C + Cl (hydrogen chloride) ⇌ CN(CC(C)(C)C)C(Cl)CC(F)(F)F                                    addition of hydrogen chloride to the C=C bond       -0.553   -0.068
CN(C=CC(F)(F)F)CC(C)(C)C + Br (hydrogen bromide) ⇌ CN(CC(C)(C)C)C(Br)CC(F)(F)F                                     addition of hydrogen bromide to the C=C bond        -0.696   -0.213
CN(C=CC(F)(F)F)CC(C)(C)C + ClCl (chlorine) ⇌ CC(C)(C)CN(C=CC(F)(F)F)CCl + Cl (hydrogen chloride)                   chlorination of a saturated carbon                  -1.332   -1.295
CN(C=CC(F)(F)F)CC(C)(C)C + Cl (hydrogen chloride) ⇌ CN(CC(Cl)C(F)(F)F)CC(C)(C)C                                    addition of hydrogen chloride to the C=C bond       -0.107   0.397
N#Cc1ccc(Cc2ccccc2)cn1 + O (water) ⇌ NC(=O)c1ccc(Cc2ccccc2)cn1                                                     addition of water to the C≡N bond                   -1.059   -0.562
N#Cc1ccc(Cc2ccccc2)cn1 + O[N+](=O)[O-] (nitric acid) ⇌ N#Cc1cc([N+](=O)[O-])c(Cc2ccccc2)cn1 + O (water)            nitration of the aromatic ring with nitric acid     -1.058   -0.974
N#Cc1ccc(Cc2ccccc2)cn1 + O[N+](=O)[O-] (nitric acid) ⇌ N#Cc1ccc(Cc2cccc([N+](=O)[O-])c2)cn1 + O (water)            nitration of the aromatic ring with nitric acid     -1.296   -1.221
N#Cc1ccc(Cc2ccccc2)cn1 + C (methane) ⇌ C#N (hydrogen cyanide) + Cc1ccc(Cc2ccccc2)cn1                               exchange of groups with methane                     0.221    0.169
Cc1cccc(CCCO)c1 + ClCl (chlorine) ⇌ Cc1cccc(CC(Cl)CO)c1 + Cl (hydrogen chloride)                                   chlorination of a saturated carbon                  -1.424   -1.382
Cc1cccc(CCCO)c1 + O[N+](=O)[O-] (nitric acid) ⇌ Cc1ccc([N+](=O)[O-])c(CCCO)c1 + O (water)                          nitration of the aromatic ring with nitric acid     -1.270   -1.189
Cc1cccc(CCCO)c1 ⇌ Cc1cccc(CCC=O)c1 + [H][H] (hydrogen)                                                             loss of hydrogen from the alcohol                   0.735    0.340
Cc1cccc(CCCO)c1 + ClCl (chlorine) ⇌ OCCCc1cccc(CCl)c1 + Cl (hydrogen chloride)                                     chlorination of a saturated carbon                  -1.212   -1.160
N#CC(N)CF + ClCl (chlorine) ⇌ N#CC(N)(Cl)CF + Cl (hydrogen chloride)                                               chlorination of a saturated carbon                  -1.220   -1.187
N#CC(N)CF + O (water) ⇌ NC(=O)C(N)CF                                                                               addition of water to the C≡N bond                   -0.965   -0.472
N#CC(N)CF + ClCl (chlorine) ⇌ N#CC(N)C(F)Cl + Cl (hydrogen chloride)                                               chlorination of a saturated carbon                  -1.268   -1.240
N#CC(N)CF + C (methane) ⇌ C#N (hydrogen cyanide) + CC(N)CF                                                         exchange of groups with methane                     0.211    0.199
O=CC=CCC=O + NO (hydroxylamine) ⇌ O=CC=CCC=NO + O (water)                                                          oxime formation                                     -0.568   -0.497
O=CC=CCC=O + [H][H] (hydrogen) ⇌ O=CCCCC=O                                                                         hydrogenation of the C=C bond                       -1.211   -0.793
O=CC=CCC=O + NO (hydroxylamine) ⇌ O=CCC=CC=NO + O (water)                                                          oxime formation                                     -0.600   -0.537
O=CC=CCC=O + CN (methylamine) ⇌ CN=CCC=CC=O + O (water)                                                            imine formation with methylamine                    -0.232   -0.174
CC(=O)CC(=O)OC(=O)C[N+](=O)[O-] + NO (hydroxylamine) ⇌ CC(CC(=O)OC(=O)C[N+](=O)[O-])=NO + O (water)                oxime formation                                     -0.478   -0.378
CC(=O)CC(=O)OC(=O)C[N+](=O)[O-] + C#N (hydrogen cyanide) ⇌ CC(O)(C#N)CC(=O)OC(=O)C[N+](=O)[O-]                     addition of hydrogen cyanide to the carbonyl group  -0.431   0.108
CC(=O)CC(=O)OC(=O)C[N+](=O)[O-] + O (water) ⇌ CC(O)(O)CC(=O)OC(=O)C[N+](=O)[O-]                                    hydration of the carbonyl group                     -0.284   0.245
CC(=O)CC(=O)OC(=O)C[N+](=O)[O-] + CO (methanol) ⇌ COC(C)(O)CC(=O)OC(=O)C[N+](=O)[O-]                               addition of methanol to the carbonyl group          -0.432   0.195
CN=C(Cl)C[N+](=O)[O-] + C (methane) ⇌ CC[N+](=O)[O-] + CN=CCl                                                      exchange of groups with methane                     0.123    0.025
CN=C(Cl)C[N+](=O)[O-] + ClCl (chlorine) ⇌ O=[N+]([O-])CC(Cl)=NCCl + Cl (hydrogen chloride)                         chlorination of a saturated carbon                  -1.118   -1.065
CN=C(Cl)C[N+](=O)[O-] + [H][H] (hydrogen) ⇌ CNC(Cl)C[N+](=O)[O-]                                                   hydrogenation of the C=N bond                       -1.025   -0.598
CN=C(Cl)C[N+](=O)[O-] + 3 [H][H] (hydrogen) ⇌ CN=C(Cl)CN + 2 O (water)                                             reduction of the nitro group with hydrogen          -4.733   -4.593
OB(O)c1ncsn1 + O[N+](=O)[O-] (nitric acid) ⇌ O=[N+]([O-])c1nc(B(O)O)ns1 + O (water)                                nitration of the aromatic ring with nitric acid     -0.901   -0.851
OB(O)c1ncsn1 + ClCl (chlorine) ⇌ OB(O)c1nsc(Cl)n1 + Cl (hydrogen chloride)                                         chlorination of the aromatic ring                   -1.130   -1.112
CS(=O)(=O)CC(=C=O)C(F)(F)F + C (methane) ⇌ CC(=C=O)CS(C)(=O)=O + FC(F)F (fluoroform)                               exchange of groups with methane                     0.192    0.103
CS(=O)(=O)CC(=C=O)C(F)(F)F + C (methane) ⇌ CC(F)(F)F + CS(=O)(=O)CC=C=O                                            exchange of groups with methane                     -0.123   -0.206
CS(=O)(=O)CC(=C=O)C(F)(F)F + ClCl (chlorine) ⇌ CS(=O)(=O)C(Cl)C(=C=O)C(F)(F)F + Cl (hydrogen chloride)             chlorination of a saturated carbon                  -0.998   -0.966
CS(=O)(=O)CC(=C=O)C(F)(F)F + ClCl (chlorine) ⇌ O=C=C(CS(=O)(=O)CCl)C(F)(F)F + Cl (hydrogen chloride)               chlorination of a saturated carbon                  -0.885   -0.851
C#CC(O)Cl + C (methane) ⇌ C#C (acetylene) + CC(O)Cl                                                                exchange of groups with methane                     -0.041   -0.031
C#CC(O)Cl + O (water) ⇌ C#CC(O)O + Cl (hydrogen chloride)                                                          exchange of chlorine for hydroxyl                   -0.033   -0.003
C#CC(O)Cl + ClCl (chlorine) ⇌ C#CC(O)(Cl)Cl + Cl (hydrogen chloride)                                               chlorination of a saturated carbon                  -1.088   -1.057
C#CC(O)Cl + [H][H] (hydrogen) ⇌ C=CC(O)Cl                                                                          hydrogenation of the C#C bond to C=C                -1.974   -1.579
C#CC(O)C(=O)OC[N+](=O)[O-] + C (methane) ⇌ C#CCO (hydroxymethylacetylene) + CC(=O)OC[N+](=O)[O-]                   exchange of groups with methane                     0.018    -0.100
C#CC(O)C(=O)OC[N+](=O)[O-] + [H][H] (hydrogen) ⇌ C=CC(O)C(=O)OC[N+](=O)[O-]                                        hydrogenation of the C#C bond to C=C                -1.974   -1.576
C#CC(O)C(=O)OC[N+](=O)[O-] ⇌ C#CC(=O)C(=O)OC[N+](=O)[O-] + [H][H] (hydrogen)                                       loss of hydrogen from the alcohol                   0.996    0.620
C#CC(O)C(=O)OC[N+](=O)[O-] + 3 [H][H] (hydrogen) ⇌ C#CC(O)C(=O)OCN + 2 O (water)                                   reduction of the nitro group with hydrogen          -4.891   -4.756